Bond dissociation enthalpy by substituent (calculated, gas phase, 298.15 K, ±0.6 kcal/mol)

substituent	molecule	product	bond dissociation enthalpy (kcal/mol)
phenyl	c1ccc(C2CN(c3ccccc3)CCO2)cc1	[CH]1C(c2ccccc2)OCCN1c1ccccc1 + [H]	88.1
methoxycarbonyl	COC(=O)N1CCOC(c2ccccc2)C1	COC(=O)N1[CH]C(c2ccccc2)OCC1 + [H]	94.8
trifluoromethyl	FC(F)(F)N1CCOC(c2ccccc2)C1	FC(F)(F)N1[CH]C(c2ccccc2)OCC1 + [H]	94.9
nitro	O=[N+]([O-])N1CCOC(c2ccccc2)C1	O=[N+]([O-])N1[CH]C(c2ccccc2)OCC1 + [H]	95.2
methylsulfonyl	CS(=O)(=O)N1CCOC(c2ccccc2)C1	CS(=O)(=O)N1[CH]C(c2ccccc2)OCC1 + [H]	96.2